Enthalpies of isomers (calculated, isolated molecules, 298.15 K):

C11H20N2O2 (±0.2 kcal/mol)

isomer,enthalpy above the lowest of these (kcal/mol)
COC(=O)N1C[C@H]2CCNC[C@H]2C[C@H]1C,4.8
COC(=O)N1C[C@H]2CCNC[C@@H]2C[C@@H]1C,2.8
COC(=O)N1C[C@H]2CCNC[C@@H]2C[C@H]1C,0.0
COC(=O)N1C[C@H]2CCNC[C@H]2C[C@@H]1C,5.1

C10H14OS2 (±0.6 kcal/mol)

isomer,enthalpy above the lowest of these (kcal/mol)
C#CS[C@]1(OC)C[C@H]2CCS[C@H]2C1,53.4
Cc1ccc(CSSCCO)cc1,0.0

C14H14BrClN2O2S3 (±0.3 kcal/mol)

isomer,enthalpy above the lowest of these (kcal/mol)
O[C@]1(S)CC[C@H]1C#Cc1ccnnc1S[C@H]1O[C@H](Br)[C@H]1SCCl,0.3
O[C@]1(S)CC[C@@H]1C#Cc1ccnnc1S[C@H]1O[C@@H](Br)[C@H]1SCCl,1.9
O[C@]1(S)CC[C@H]1C#Cc1ccnnc1S[C@@H]1O[C@@H](Br)[C@H]1SCCl,1.9
O[C@]1(S)CC[C@H]1C#Cc1ccnnc1S[C@H]1O[C@@H](Br)[C@H]1SCCl,0.0

C15H21N3O2Si (±0.3 kcal/mol)

isomer,enthalpy above the lowest of these (kcal/mol)
COC(=O)[C@H]1CCC[C@H]1C#Cc1cc([Si](C)(C)C)nnn1,0.0
COC(=O)[C@H]1CCC[C@@H]1C#Cc1cc([Si](C)(C)C)nnn1,0.7

C8H12O4 (±0.2 kcal/mol)

isomer,enthalpy above the lowest of these (kcal/mol)
CC(=O)[C@H]1CCC[C@H](C(=O)O)O1,0.5
CC(=O)[C@H]1CCC[C@@H](C(=O)O)O1,0.0

C11H9F5N2 (±0.8 kcal/mol)

isomer,enthalpy above the lowest of these (kcal/mol)
CN(C)c1cc(C(F)F)cc(C(F)(F)F)c1C#N,14.0
N#C[C@](N)(Cc1ccc(C(F)(F)F)cc1)C(F)F,0.0

C10H10BrNO2 (±0.6 kcal/mol)

isomer,enthalpy above the lowest of these (kcal/mol)
CC(=O)Nc1cccc(C(=O)CBr)c1,0.5
CC(=O)NCC(=O)c1cccc(Br)c1,0.0

C20H25NS (±0.9 kcal/mol)

isomer,enthalpy above the lowest of these (kcal/mol)
c1ccc(Cc2ccccc2N[C@H]2CCCCSCC2)cc1,13.9
C#CC[C@H](C)c1cncc(S[C@@H]2CC(C)(C)C[C@H]2C)c1C#C,86.2
c1ccc2cc(S[C@H]3CCC[C@H]4CCCC[C@@H]4N3)ccc2c1,0.0